Calculated enthalpies of homolysis (gas phase, 298.15 K, some bonds left out, ±0.019 eV)

OCSSCF

| bond | radicals formed | enthalpy of homolysis (eV) |
| --- | --- | --- |
| C-O | [OH] (hydroxyl radical) + [CH2]SSCF | 3.987 |
| C-S | [CH2]O + FCS[S] | 2.703 |
| S-S | OC[S] + FC[S] | 2.915 |
| C-S | OCS[S] + [CH2]F | 2.696 |
| C-F | [CH2]SSCO + [F] (fluorine atom) | 4.660 |
| O-H | [O]CSSCF + [H] (hydrogen atom) | 4.712 |
| C-H | O[CH]SSCF + [H] (hydrogen atom) | 3.892 |
| C-H | OCSS[CH]F + [H] (hydrogen atom) | 4.236 |

O=P(O)(O)Oc1cccc(-c2ccc(F)cc2)c1

| bond | radicals formed | enthalpy of homolysis (eV) |
| --- | --- | --- |
| O-P | O=[P](O)Oc1cccc(-c2ccc(F)cc2)c1 + [OH] (hydroxyl radical) | 5.344 |
| O-P | O=[P](O)O + [O]c1cccc(-c2ccc(F)cc2)c1 | 3.978 |
| C-O | [O]P(=O)(O)O + Fc1ccc(-c2c[c]ccc2)cc1 | 4.622 |
| C-C | O=P(O)(O)Oc1c[c]ccc1 + Fc1cc[c]cc1 | 5.159 |
| C-F | O=P(O)(O)Oc1cccc(-c2cc[c]cc2)c1 + [F] (fluorine atom) | 5.477 |
| O-H | [O]P(=O)(O)Oc1cccc(-c2ccc(F)cc2)c1 + [H] (hydrogen atom) | 5.004 |
| C-H | O=P(O)(O)Oc1[c]ccc(-c2ccc(F)cc2)c1 + [H] (hydrogen atom) | 5.008 |
| C-H | O=P(O)(O)Oc1c[c]cc(-c2ccc(F)cc2)c1 + [H] (hydrogen atom) | 4.900 |
| C-H | O=P(O)(O)Oc1cc[c]c(-c2ccc(F)cc2)c1 + [H] (hydrogen atom) | 4.907 |
| C-H | O=P(O)(O)Oc1cccc(-c2[c]cc(F)cc2)c1 + [H] (hydrogen atom) | 4.900 |
| C-H | O=P(O)(O)Oc1cccc(-c2c[c]c(F)cc2)c1 + [H] (hydrogen atom) | 4.997 |
| C-H | O=P(O)(O)Oc1[c]c(-c2ccc(F)cc2)ccc1 + [H] (hydrogen atom) | 4.939 |

CCC(O)OC

| bond | radicals formed | enthalpy of homolysis (eV) |
| --- | --- | --- |
| C-C | [CH3] (methyl radical) + [CH2]C(O)OC | 3.950 |
| C-C | [CH2]C (ethyl radical) + CO[CH]O | 3.855 |
| C-O | CC[CH]OC + [OH] (hydroxyl radical) | 4.319 |
| C-O | CC[CH]O + C[O] (methoxy radical) | 3.956 |
| C-O | CCC([O])O + [CH3] (methyl radical) | 3.615 |
| C-H | [CH2]CC(O)OC + [H] (hydrogen atom) | 4.392 |
| C-H | C[CH]C(O)OC + [H] (hydrogen atom) | 4.337 |
| C-H | CC[C](O)OC + [H] (hydrogen atom) | 4.191 |
| O-H | CCC([O])OC + [H] (hydrogen atom) | 4.590 |
| C-H | [CH2]OC(O)CC + [H] (hydrogen atom) | 4.218 |

NCC=CC(F)C=O

| bond | radicals formed | enthalpy of homolysis (eV) |
| --- | --- | --- |
| C-N | [NH2] (amino radical) + [CH2]C=CC(F)C=O | 3.091 |
| C-C | [CH2]N + [CH]=CC(F)C=O | 4.122 |
| C-C | [CH]=CCN + O=C[CH]F | 4.005 |
| C-F | NCC=C[CH]C=O + [F] (fluorine atom) | 3.930 |
| C-C | NCC=C[CH]F + [CH]=O (formyl radical) | 2.906 |
| N-H | [NH]CC=CC(F)C=O + [H] (hydrogen atom) | 4.370 |
| C-H | N[CH]C=CC(F)C=O + [H] (hydrogen atom) | 3.275 |
| C-H | NC[C]=CC(F)C=O + [H] (hydrogen atom) | 4.728 |
| C-H | NCC=[C]C(F)C=O + [H] (hydrogen atom) | 4.770 |
| C-H | NCC=C[C](F)C=O + [H] (hydrogen atom) | 3.324 |
| C-H | NCC=CC(F)[C]=O + [H] (hydrogen atom) | 3.892 |

O=C(O)c1cc(-c2ccccc2)ccc1C1CC1

| bond | radicals formed | enthalpy of homolysis (eV) |
| --- | --- | --- |
| C-O | O=[C]c1cc(-c2ccccc2)ccc1C1CC1 + [OH] (hydroxyl radical) | 4.675 |
| C-C | O=[C]O + [c]1cc(-c2ccccc2)ccc1C1CC1 | 4.480 |
| C-C | O=C(O)c1c[c]ccc1C1CC1 + [c]1ccccc1 (phenyl radical) | 5.147 |
| C-C | O=C(O)c1[c]ccc(-c2ccccc2)c1 + [CH]1CC1 | 4.822 |
| O-H | [O]C(=O)c1cc(-c2ccccc2)ccc1C1CC1 + [H] (hydrogen atom) | 4.670 |
| C-H | O=C(O)c1[c]c(-c2ccccc2)ccc1C1CC1 + [H] (hydrogen atom) | 4.898 |
| C-H | O=C(O)c1cc(-c2[c]cccc2)ccc1C1CC1 + [H] (hydrogen atom) | 4.876 |
| C-H | O=C(O)c1cc(-c2c[c]ccc2)ccc1C1CC1 + [H] (hydrogen atom) | 4.885 |
| C-H | O=C(O)c1cc(-c2cc[c]cc2)ccc1C1CC1 + [H] (hydrogen atom) | 4.901 |
| C-H | O=C(O)c1cc(-c2ccccc2)[c]cc1C1CC1 + [H] (hydrogen atom) | 4.872 |
| C-H | O=C(O)c1cc(-c2ccccc2)c[c]c1C1CC1 + [H] (hydrogen atom) | 4.858 |
| C-H | O=C(O)c1cc(-c2ccccc2)ccc1[C]1CC1 + [H] (hydrogen atom) | 4.178 |
| C-H | O=C(O)c1cc(-c2ccccc2)ccc1C1[CH]C1 + [H] (hydrogen atom) | 4.691 |

CSC=N

| bond | radicals formed | enthalpy of homolysis (eV) |
| --- | --- | --- |
| C-S | [CH3] (methyl radical) + N=C[S] | 3.216 |
| C-S | C[S] + [CH]=N | 3.233 |
| C-H | [CH2]SC=N + [H] (hydrogen atom) | 4.028 |
| C-H | CS[C]=N + [H] (hydrogen atom) | 4.007 |
| N-H | CSC=[N] + [H] (hydrogen atom) | 3.864 |

CC(N)(O)[SiH3]

| bond | radicals formed | enthalpy of homolysis (eV) |
| --- | --- | --- |
| C-C | [CH3] (methyl radical) + N[C](O)[SiH3] | 3.436 |
| C-N | C[C](O)[SiH3] + [NH2] (amino radical) | 3.499 |
| C-O | C[C](N)[SiH3] + [OH] (hydroxyl radical) | 3.705 |
| C-Si | C[C](N)O + [SiH3] | 3.226 |
| C-H | [CH2]C(N)(O)[SiH3] + [H] (hydrogen atom) | 4.335 |
| N-H | CC([NH])(O)[SiH3] + [H] (hydrogen atom) | 4.222 |
| Si-H | CC(N)(O)[SiH2] + [H] (hydrogen atom) | 3.996 |

CC(C)CC(O)CC(N)=O

| bond | radicals formed | enthalpy of homolysis (eV) |
| --- | --- | --- |
| C-C | [CH3] (methyl radical) + C[CH]CC(O)CC(N)=O | 3.779 |
| C-C | C[CH]C (isopropyl radical) + [CH2]C(O)CC(N)=O | 3.806 |
| C-C | [CH2]C(C)C + NC(=O)C[CH]O | 3.685 |
| C-O | CC(C)C[CH]CC(N)=O + [OH] (hydroxyl radical) | 4.234 |
| C-C | CC(C)C[CH]O + [CH2]C(N)=O | 3.713 |
| C-C | [CH2]C(O)CC(C)C + N[C]=O | 3.908 |
| C-N | CC(C)CC(O)C[C]=O + [NH2] (amino radical) | 4.310 |
| C-H | [CH2]C(C)CC(O)CC(N)=O + [H] (hydrogen atom) | 4.405 |
| C-H | C[C](C)CC(O)CC(N)=O + [H] (hydrogen atom) | 4.152 |
| C-H | CC(C)[CH]C(O)CC(N)=O + [H] (hydrogen atom) | 4.307 |
| C-H | CC(C)C[C](O)CC(N)=O + [H] (hydrogen atom) | 4.016 |
| O-H | CC(C)CC([O])CC(N)=O + [H] (hydrogen atom) | 4.662 |
| C-H | CC(C)CC(O)[CH]C(N)=O + [H] (hydrogen atom) | 4.145 |
| N-H | CC(C)CC(O)CC([NH])=O + [H] (hydrogen atom) | 4.875 |